## Vibrations, calculated (isolated molecules, harmonic)

### COC(N)(CC#N)OC, C5H10N2O2

Frequencies (harmonic, cm-1): 59, 65, 116, 123, 164, 211, 236, 266, 313, 358, 381, 391, 455, 482, 584, 679, 792, 824, 910, 945, 988, 1061, 1122, 1165, 1173, 1188, 1191, 1215, 1227, 1299, 1327, 1339, 1470, 1473, 1485, 1494, 1512, 1521, 1530, 1642, 2301, 3028, 3052, 3085, 3101, 3131, 3134, 3155, 3160, 3529, 3625
Zero-point energy: 4.282 eV
Entropy at 298.15 K (vibrations below 60 cm^-1 counted as 60): 420.6 J/(mol K)
Rotational constants (GHz): 2.745, 1.210, 1.046

### COC(N)(CO)OC, C4H11NO3

Frequencies (harmonic, cm-1): 83, 111, 133, 187, 202, 228, 296, 317, 330, 398, 422, 461, 500, 586, 655, 788, 823, 951, 1002, 1047, 1102, 1128, 1162, 1184, 1187, 1193, 1210, 1228, 1304, 1357, 1366, 1450, 1471, 1481, 1501, 1505, 1514, 1524, 1534, 1637, 3027, 3029, 3032, 3096, 3106, 3127, 3150, 3151, 3526, 3625, 3775
Zero-point energy: 4.476 eV
Entropy at 298.15 K (vibrations below 60 cm^-1 counted as 60): 394.0 J/(mol K)
Rotational constants (GHz): 2.773, 1.757, 1.427

### COC(N)(Cc1cccs1)OC, C8H13NO2S

Frequencies (harmonic, cm-1): 29, 62, 69, 88, 102, 158, 191, 224, 231, 262, 271, 320, 367, 398, 484, 494, 562, 585, 616, 653, 706, 748, 764, 782, 841, 854, 870, 894, 921, 972, 1047, 1071, 1096, 1110, 1146, 1184, 1186, 1191, 1192, 1224, 1239, 1258, 1292, 1325, 1365, 1394, 1468, 1474, 1479, 1482, 1492, 1509, 1520, 1530, 1577, 1637, 3028, 3045, 3057, 3098, 3113, 3123, 3145, 3152, 3216, 3231, 3256, 3520, 3617
Zero-point energy: 5.617 eV
Entropy at 298.15 K (vibrations below 60 cm^-1 counted as 60): 476.7 J/(mol K)
Rotational constants (GHz): 1.665, 0.497, 0.451

### COC(O)(CNC(C)=O)OC, C6H13NO4

Frequencies (harmonic, cm-1): 28, 54, 67, 76, 83, 154, 160, 190, 223, 265, 295, 316, 356, 411, 464, 482, 523, 570, 624, 638, 655, 715, 800, 858, 978, 1015, 1044, 1064, 1092, 1127, 1135, 1173, 1186, 1188, 1216, 1238, 1245, 1307, 1327, 1391, 1410, 1464, 1472, 1475, 1480, 1490, 1494, 1499, 1504, 1523, 1528, 1574, 1712, 3030, 3051, 3061, 3088, 3114, 3128, 3143, 3153, 3154, 3155, 3158, 3561, 3664
Zero-point energy: 5.506 eV
Entropy at 298.15 K (vibrations below 60 cm^-1 counted as 60): 475.6 J/(mol K)
Rotational constants (GHz): 1.835, 0.719, 0.628

### COC(O)(CSC)OC, C5H12O3S

Frequencies (harmonic, cm-1): 57, 82, 95, 101, 150, 166, 182, 222, 235, 285, 327, 384, 402, 490, 537, 589, 646, 723, 778, 816, 851, 977, 987, 1032, 1068, 1112, 1132, 1187, 1188, 1206, 1224, 1237, 1274, 1281, 1360, 1397, 1449, 1469, 1474, 1486, 1495, 1499, 1502, 1520, 1528, 3035, 3052, 3056, 3079, 3115, 3130, 3142, 3146, 3154, 3155, 3171, 3700
Zero-point energy: 4.782 eV
Entropy at 298.15 K (vibrations below 60 cm^-1 counted as 60): 442.8 J/(mol K)
Rotational constants (GHz): 2.044, 0.996, 0.788

### COC(O)(C[N+](=O)[O-])OC, C4H9NO5

Frequencies (harmonic, cm-1): 58, 89, 102, 112, 152, 162, 226, 276, 303, 344, 370, 413, 444, 512, 593, 600, 694, 764, 827, 941, 948, 1020, 1091, 1118, 1156, 1182, 1188, 1194, 1228, 1244, 1296, 1323, 1409, 1422, 1470, 1476, 1489, 1499, 1513, 1520, 1529, 1615, 3036, 3055, 3110, 3128, 3138, 3159, 3168, 3208, 3764
Zero-point energy: 4.071 eV
Entropy at 298.15 K (vibrations below 60 cm^-1 counted as 60): 428.4 J/(mol K)
Rotational constants (GHz): 2.351, 1.005, 0.864